Tautomers, computed (gas phase, 298.15 K, from a machine-learned potential, ±0.018 eV):

| tautomer A | tautomer B | ΔH (A to B) (eV) | ΔG (A to B) (eV) |
| --- | --- | --- | --- |
| C=CCC(COC)=NO | C=CCC(COC)N=O | 0.740 | 0.738 |